## Calculated electron affinities of radicals (isolated molecules, 298.15 K, machine-learned potential, ±0.6 kcal/mol)

radical: anion | electron affinity (kcal/mol)
[CH2]C(=O)OCN=NC: [CH2-]C(=O)OCN=NC | 44.7
[O]Cc1cccc(C(=O)NCBr)c1: O=C(NCBr)c1cccc(C[O-])c1 | 60.9
O=C[CH]C(O)(O)c1ccc(F)cc1: O=C[CH-]C(O)(O)c1ccc(F)cc1 | 65.8
[O]C(O)(CC=O)c1ccc(F)cc1: O=CCC([O-])(O)c1ccc(F)cc1 | 74.3